**Proton affinities, calculated (gas phase, 298.15 K, ±0.5 kcal/mol)**

CS(=O)(=O)c1ccc(Cl)nc1:

ion formed	atom	proton affinity (kcal/mol)
CS(=O)(=O)c1ccc(Cl)[nH+]c1	N	208.3
CS(=O)(=[OH+])c1ccc(Cl)nc1	O	190.2

CSC(C=O)C=Cc1ccc(N)cc1:

ion formed	atom	proton affinity (kcal/mol)
CSC(C=O)C=Cc1ccc([NH3+])cc1	N	210.3
C[SH+]C(C=O)C=Cc1ccc(N)cc1	S	206.9

Cc1ccc2cc(S)oc2c1:

ion formed	atom	proton affinity (kcal/mol)
Cc1ccc2cc([SH2+])oc2c1	S	186.1

CN(C)C1C(=O)OCC1C1CC1:

ion formed	atom	proton affinity (kcal/mol)
C[NH+](C)C1C(=O)OCC1C1CC1	N	226.1
CN(C)C1C(=[OH+])OCC1C1CC1	O	210.4

CC(=O)NC=CCC=O:

ion formed	atom	proton affinity (kcal/mol)
CC(=[OH+])NC=CCC=O	O	217.0

COC(=O)CC=Cc1cccc(Br)c1:

ion formed	atom	proton affinity (kcal/mol)
COC(=[OH+])CC=Cc1cccc(Br)c1	O	203.3
C[OH+]C(=O)CC=Cc1cccc(Br)c1	O	185.1

NCNS(=O)(=O)CO:

ion formed	atom	proton affinity (kcal/mol)
[NH3+]CNS(=O)(=O)CO	N	215.7

CS(=O)(=O)OC1CCCC1C(N)=O:

ion formed	atom	proton affinity (kcal/mol)
CS(=O)(=O)OC1CCCC1C(N)=[OH+]	O	219.3